Conformers, computed (isolated molecules, atoms numbered as in the SMILES, hydrogens last, machine-learned potential, ±0.4 kJ/mol)

C[C@@H]1C[C@@H]2Cc3nnncc3N[C@H](C(C)(C)C)[C@@]21OC(F)(F)F:

{"conformer": "1", "shape": "N12-C13-C14-C15 50°; C13-C18-O19-C20 94°; C18-O19-C20-F21 -40°", "delta_e_kj_per_mol": 0.00}
{"conformer": "2", "shape": "N12-C13-C14-C15 55°; C13-C18-O19-C20 -140°; C18-O19-C20-F21 -67°", "delta_e_kj_per_mol": 3.02}

C[C@@H]1C[C@H]2Cc3nnncc3N[C@@H](C(C)(C)C)[C@@]21OC(F)(F)F:

{"conformer": "1", "shape": "N12-C13-C14-C15 60°; C13-C18-O19-C20 -137°; C18-O19-C20-F21 61°", "delta_e_kj_per_mol": 0.00}
{"conformer": "2", "shape": "N12-C13-C14-C15 -67°; C13-C18-O19-C20 -122°; C18-O19-C20-F21 -74°", "delta_e_kj_per_mol": 2.87}
{"conformer": "3", "shape": "N12-C13-C14-C15 164°; C13-C18-O19-C20 -169°; C18-O19-C20-F21 -68°", "delta_e_kj_per_mol": 10.12}
{"conformer": "4", "shape": "N12-C13-C14-C15 -70°; C13-C18-O19-C20 95°; C18-O19-C20-F21 -165°", "delta_e_kj_per_mol": 11.60}

C[C@@H]1C[C@@H]2NCC[C@]2(CS(N)(=O)=O)O1:

{"conformer": "1", "shape": "C7-C8-C9-S10 -167°; C8-C9-S10-N11 70°; C9-S10-N11-H29 81°; hydrogen bond N11-H···O14 2.11 Å", "delta_e_kj_per_mol": 0.00}
{"conformer": "2", "shape": "C7-C8-C9-S10 -70°; C8-C9-S10-N11 -73°; C9-S10-N11-H29 -152°", "delta_e_kj_per_mol": 1.86}
{"conformer": "3", "shape": "C7-C8-C9-S10 82°; C8-C9-S10-N11 -46°; C9-S10-N11-H29 77°; hydrogen bond N11-H···N5 2.22 Å", "delta_e_kj_per_mol": 5.01}
{"conformer": "4", "shape": "C7-C8-C9-S10 -169°; C8-C9-S10-N11 77°; C9-S10-N11-H29 -71°; hydrogen bond N11-H···O14 2.26 Å", "delta_e_kj_per_mol": 5.34}
{"conformer": "5", "shape": "C7-C8-C9-S10 -178°; C8-C9-S10-N11 -172°; C9-S10-N11-H29 -120°", "delta_e_kj_per_mol": 8.41}